Isomers (calculated, gas phase, 298.15 K)

C6H12O2 (±0.4 kcal/mol):

isomer,ΔH relative to the lowest isomer listed (kcal/mol)
C=C[C@@H](CO)CCO,25.4
O[C@@H]1CCC[C@H](O)C1,0.0
OCC[C@H]1C[C@@H](O)C1,27.2
CC(C)[C@@H]1COCO1,17.5

C5H7NO3 (±0.19 kcal/mol):

isomer,ΔH relative to the lowest isomer listed (kcal/mol)
O=C(O)[C@@H]1N[C@H]1[C@H]1CO1,0.4
O=C(O)[C@@H]1N[C@@H]1[C@H]1CO1,1.5
O=C(O)[C@@H]1N[C@H]1[C@@H]1CO1,0.0
O=C(O)[C@@H]1N[C@@H]1[C@@H]1CO1,3.5

C8H6FNO2 (±0.2 kcal/mol):

isomer,ΔH relative to the lowest isomer listed (kcal/mol)
O=[N+]([O-])c1ccc(/C=C\F)cc1,0.0
O=[N+]([O-])c1ccc(/C=C/F)cc1,0.8

C13H19N5O4 (±0.3 kcal/mol):

isomer,ΔH relative to the lowest isomer listed (kcal/mol)
C#C[C@@H]1CC[C@@H](N(C)c2nnno2)[C@H](CCO)N1C(=O)OC,0.0
C#C[C@@H]1CC[C@H](N(C)c2nnno2)[C@@H](CCO)N1C(=O)OC,3.9
C#C[C@@H]1CC[C@@H](N(C)c2nnno2)[C@@H](CCO)N1C(=O)OC,2.8
C#C[C@@H]1CC[C@H](N(C)c2nnno2)[C@H](CCO)N1C(=O)OC,3.4

C10H12O (±0.5 kcal/mol):

isomer,ΔH relative to the lowest isomer listed (kcal/mol)
C=CCCOc1ccccc1,4.0
C#C/C=C\[C@@H](CC=C)OC=C,68.8
CO/C=C/c1ccc(C)cc1,0.0
c1occ(C2CC2)c1C1CC1,37.1
C#C[C@H]1C=C[C@@H](CCO)C=C1,46.8

C13H25N5O3 (±0.3 kcal/mol):

isomer,ΔH relative to the lowest isomer listed (kcal/mol)
C[C@@H](Oc1nnno1)[C@@H](N)CO[C@@H]1CCC[C@H](N(C)C)C1,2.8
C[C@@H](Oc1nnno1)[C@@H](N)CO[C@@H]1CCC[C@@H](N(C)C)C1,4.6
C[C@@H](Oc1nnno1)[C@@H](N)CO[C@H]1CCC[C@@H](N(C)C)C1,0.0
C[C@@H](Oc1nnno1)[C@H](N)CO[C@H]1CCC[C@@H](N(C)C)C1,3.2